Geometry (calculated, isolated molecules, Å, at the energy minimum)

Cc1ccccc1[Si@@](C)(CC(N)=O)[C@@H](O)/C=N\O, C12H18N2O3Si:

36
C12H18N2O3Si
H -0.070 -3.495 -0.183
H -3.349 -1.366 -1.320
C -1.423 0.791 1.936
H -2.251 0.085 1.961
H 2.821 -0.176 0.802
H -2.452 -0.808 -3.349
H 0.823 -1.545 2.547
H 1.622 1.205 2.464
O 0.398 3.165 2.880
C 0.797 0.477 -1.745
N 0.804 3.585 1.596
H -1.784 1.736 1.529
H 1.726 0.814 -1.304
O 2.768 0.794 0.770
C -2.624 -0.852 -0.691
H -0.587 -0.075 -4.785
C 0.386 -1.620 1.549
O 2.552 -1.952 0.603
N 0.911 -3.307 -0.117
H -2.330 -1.536 0.107
C -0.257 0.079 -0.908
C -1.538 -0.444 -2.897
C 0.687 0.427 -3.131
H -3.128 -0.008 -0.222
C -1.442 -0.398 -1.508
H 1.667 2.901 -0.054
C 1.330 2.626 0.937
H -1.099 0.983 2.959
H -0.545 -2.185 1.629
H 0.102 3.989 3.271
H 1.517 0.741 -3.749
Si 0.017 0.145 0.946
C -0.487 -0.032 -3.709
C 1.545 1.214 1.369
H 1.518 -3.658 -0.836
C 1.377 -2.298 0.655

Rotational constants (GHz): 0.464, 0.317, 0.274

Cc1ccccc1[Si@@](C)(CC(N)=O)[C@H](O)/C=N/O, C12H18N2O3Si:

36
C12H18N2O3Si
H 1.798 -2.288 -0.570
C -0.754 -1.131 0.233
H 2.470 2.504 -0.100
H -0.193 2.788 -0.095
H 2.069 0.323 1.218
H 2.093 -0.151 -1.554
C 0.867 -2.657 -1.000
O 0.889 1.498 2.135
H -1.984 2.732 2.482
Si -0.100 0.410 -0.603
H 0.709 -2.145 -1.950
O 2.769 3.635 -2.155
H -1.753 2.081 0.289
C 1.808 0.455 -0.691
C -1.807 -0.998 1.147
H -2.340 -4.236 1.964
C -0.754 0.600 -2.338
H 2.888 3.808 -3.091
H -3.194 -1.962 2.475
N -1.115 2.308 2.740
H -0.527 -0.279 -2.942
C -1.904 -3.369 1.488
C 2.276 1.853 -0.951
C -0.276 -2.427 -0.049
H -0.298 1.465 -2.823
C -0.860 -3.523 0.584
O 2.463 -0.102 0.442
H 0.982 -3.718 -1.213
N 2.399 2.275 -2.146
H -1.837 0.731 -2.336
H -2.193 -0.015 1.386
C -0.225 1.891 1.810
C -2.383 -2.098 1.774
H -0.487 -4.515 0.363
H -0.822 2.329 3.700
C -0.676 1.927 0.377

Rotational constants (GHz): 0.556, 0.282, 0.229

Cc1ccccc1[Si@@](C)(CC(N)=O)[C@H](O)/C=N\O, C12H18N2O3Si:

36
C12H18N2O3Si
H 1.225 -0.094 2.610
O -2.180 1.736 3.012
H 0.273 -2.040 -4.702
H -2.621 1.889 3.850
H -1.764 1.664 -1.647
H -1.444 -2.158 1.521
C 0.907 -1.569 -1.414
H -1.562 -0.493 -4.148
H -1.645 1.920 0.695
H 1.466 -1.608 1.753
C -1.031 -0.300 -2.085
Si -0.284 -0.142 0.709
C -0.197 2.272 2.183
C -0.867 -0.797 -3.376
H 1.873 -2.738 -2.935
O 2.519 1.233 0.513
C 1.063 -2.060 -2.705
H 3.735 -1.522 1.417
H -1.655 -0.806 2.653
C -2.157 0.660 -1.810
H 1.029 2.195 -0.147
H -2.724 0.372 -0.925
N -0.904 2.296 3.246
C 2.541 0.100 0.979
C -0.577 1.746 0.835
C -1.623 -1.084 1.600
C -0.129 -0.688 -1.074
H 4.500 -0.227 0.560
H -2.848 0.692 -2.650
C 0.169 -1.670 -3.692
C 1.336 -0.534 1.613
H -2.605 -0.874 1.175
H 0.798 2.686 2.297
N 3.669 -0.647 0.935
O 0.101 2.470 -0.187
H 1.617 -1.883 -0.659

Rotational constants (GHz): 0.515, 0.316, 0.245

CO/C(C[N+](=O)[O-])=N/CCC(C)=O, C7H12N2O4:

25
C7H12N2O4
O -0.176 3.085 -2.010
C -0.448 -2.022 -0.609
H 2.811 0.413 0.947
N 0.806 0.047 -0.689
N -0.693 3.164 -0.907
H -1.608 1.329 -0.536
C -1.113 -2.878 1.718
C -1.173 -1.776 0.697
H 3.381 2.108 0.970
H 3.118 1.253 -0.579
O 1.449 1.899 0.465
H 0.233 -1.004 -2.360
H -1.127 -0.223 -1.564
C 2.776 1.377 0.446
C -0.790 1.898 -0.114
H -1.321 -3.842 1.255
O -1.166 4.174 -0.415
H 0.489 -2.544 -0.408
H -0.100 -2.927 2.119
O -1.775 -0.743 0.904
C -0.185 -0.745 -1.388
C 0.521 1.164 -0.174
H -1.026 2.182 0.905
H -1.813 -2.684 2.523
H -1.070 -2.705 -1.195

Rotational constants (GHz): 1.195, 0.466, 0.413